Electron affinities of radicals (calculated, isolated molecules, 298.15 K, machine-learned potential, ±2 kJ/mol)

radical: anion; electron affinity (kJ/mol)
CC(=O)OC1CCC[C](C(C)=O)C1: CC(=O)OC1CCC[C-](C(C)=O)C1; 167
[CH2]C(=O)OC1CCCC(C(C)=O)C1: [CH2-]C(=O)OC1CCCC(C(C)=O)C1; 196
[CH2]C(=O)C1CCCC(OC(C)=O)C1: [CH2-]C(=O)C1CCCC(OC(C)=O)C1; 197